Bond lengths and angles, calculated (gas phase, atoms numbered as in the SMILES, hydrogens last)

C/N=C(/CCC(=O)O)c1ccc(OC)cc1

| bond | length (Å) |
| --- | --- |
| C1-N2 | 1.453 |
| N2=C3 | 1.277 |
| C3-C4 | 1.510 |
| C4-C5 | 1.530 |
| C5-C6 | 1.519 |
| C6=O7 | 1.203 |
| C6-O8 | 1.336 |
| C3-C9 | 1.489 |
| C9:C10 | 1.390 |
| C10:C11 | 1.393 |
| C11:C12 | 1.392 |
| C12-O13 | 1.355 |
| O13-C14 | 1.416 |
| C12:C15 | 1.397 |
| C15:C16 | 1.382 |
| C16:C9 | 1.400 |

| angle | value (degrees) |
| --- | --- |
| C1-N2-C3 | 121.6 |
| N2-C3-C4 | 119.2 |
| N2-C3-C9 | 125.2 |
| C4-C3-C9 | 115.6 |
| C3-C4-C5 | 116.5 |
| C4-C5-C6 | 114.5 |
| C5-C6-O7 | 122.7 |
| C5-C6-O8 | 115.6 |
| O7-C6-O8 | 121.7 |
| C3-C9-C10 | 121.1 |
| C3-C9-C16 | 120.4 |
| C10-C9-C16 | 118.4 |
| C9-C10-C11 | 121.4 |
| C10-C11-C12 | 119.4 |

C/N=C(/CCC(=O)O)c1cccs1

| bond | length (Å) |
| --- | --- |
| C1-N2 | 1.449 |
| N2=C3 | 1.275 |
| C3-C4 | 1.511 |
| C4-C5 | 1.514 |
| C5-C6 | 1.503 |
| C6=O7 | 1.204 |
| C6-O8 | 1.348 |
| C3-C9 | 1.478 |
| C9:C10 | 1.374 |
| C10:C11 | 1.418 |
| C11:C12 | 1.367 |
| C12:S13 | 1.706 |
| S13:C9 | 1.725 |

| angle | value (degrees) |
| --- | --- |
| C1-N2-C3 | 121.5 |
| N2-C3-C4 | 118.1 |
| N2-C3-C9 | 126.3 |
| C4-C3-C9 | 115.7 |
| C3-C4-C5 | 112.9 |
| C4-C5-C6 | 111.5 |
| C5-C6-O7 | 125.5 |
| C5-C6-O8 | 112.0 |
| O7-C6-O8 | 122.5 |
| C3-C9-C10 | 128.9 |
| C3-C9-S13 | 120.6 |
| C10-C9-S13 | 110.4 |
| C9-C10-C11 | 113.1 |
| C10-C11-C12 | 112.3 |

C/N=C(/CCC(C)=O)C(C)(C)C

| bond | length (Å) |
| --- | --- |
| C1-N2 | 1.452 |
| N2=C3 | 1.274 |
| C3-C4 | 1.517 |
| C4-C5 | 1.515 |
| C5-C6 | 1.516 |
| C6-C7 | 1.503 |
| C6=O8 | 1.213 |
| C3-C9 | 1.540 |
| C9-C10 | 1.534 |
| C9-C11 | 1.534 |
| C9-C12 | 1.534 |

| angle | value (degrees) |
| --- | --- |
| C1-N2-C3 | 124.4 |
| N2-C3-C4 | 115.2 |
| N2-C3-C9 | 128.5 |
| C4-C3-C9 | 116.2 |
| C3-C4-C5 | 112.8 |
| C4-C5-C6 | 111.6 |
| C5-C6-C7 | 116.6 |
| C5-C6-O8 | 121.2 |
| C7-C6-O8 | 122.1 |
| C3-C9-C10 | 107.4 |
| C3-C9-C11 | 113.1 |
| C3-C9-C12 | 111.2 |
| C10-C9-C11 | 110.6 |
| C10-C9-C12 | 108.0 |

C/N=C(/CCC(C)=O)Oc1ccccc1

| bond | length (Å) |
| --- | --- |
| C1-N2 | 1.452 |
| N2=C3 | 1.259 |
| C3-C4 | 1.496 |
| C4-C5 | 1.514 |
| C5-C6 | 1.516 |
| C6-C7 | 1.502 |
| C6=O8 | 1.212 |
| C3-O9 | 1.387 |
| O9-C10 | 1.378 |
| C10:C11 | 1.390 |
| C11:C12 | 1.393 |
| C12:C13 | 1.389 |
| C13:C14 | 1.392 |
| C14:C15 | 1.388 |
| C15:C10 | 1.390 |

| angle | value (degrees) |
| --- | --- |
| C1-N2-C3 | 119.5 |
| N2-C3-C4 | 122.9 |
| N2-C3-O9 | 124.6 |
| C4-C3-O9 | 112.5 |
| C3-C4-C5 | 111.9 |
| C4-C5-C6 | 111.8 |
| C5-C6-C7 | 116.4 |
| C5-C6-O8 | 121.4 |
| C7-C6-O8 | 122.2 |
| C3-O9-C10 | 117.3 |
| O9-C10-C11 | 122.7 |
| O9-C10-C15 | 116.1 |
| C11-C10-C15 | 121.1 |
| C10-C11-C12 | 118.7 |